## Tautomeric equilibria (computed, gas phase, 298.15 K, from a machine-learned potential, ±0.5 kcal/mol)

tautomer A: tautomer B, ΔH (A to B) (kcal/mol), ΔG (A to B) (kcal/mol)
- CCC1CCC(C=C(O)O)C1: CCC1CCC(CC(=O)O)C1, -26.1, -25.6
- CN(C)C1CCC(=CO)C1: CN(C)C1CCC(C=O)C1, -6.7, -6.7
- COC(O)=C1CCC(B(O)O)C1: COC(=O)C1CCC(B(O)O)C1, -30.8, -29.1
- COC(O)=C1CCC(Br)C1: COC(=O)C1CCC(Br)C1, -26.5, -26.1